**Electron affinities of radicals (computed, isolated molecules, 298.15 K, ±2 kJ/mol)**

| radical | anion | electron affinity (kJ/mol) |
| --- | --- | --- |
| [CH2]S(=O)(=O)C(N)CC=O | [CH2-]S(=O)(=O)C(N)CC=O | 253.4 |
| CS(=O)(=O)[C](N)CC=O | CS(=O)(=O)[C-](N)CC=O | 161.6 |
| CS(=O)(=O)C(N)[CH]C=O | CS(=O)(=O)C(N)[CH-]C=O | 264.8 |